Vibrations of O/N=C(\F)c1cccn1C(F)F, C6H5F3N2O (computed, gas phase, harmonic)

Harmonic vibrations (cm^-1): 24, 35, 113, 137, 145, 228, 299, 306, 351, 382, 402, 466, 534, 611, 627, 640, 682, 749, 801, 840, 854, 903, 913, 1003, 1029, 1081, 1107, 1123, 1151, 1240, 1294, 1336, 1382, 1398, 1423, 1470, 1492, 1517, 1595, 1724, 3203, 3261, 3274, 3288, 3841
Zero-point energy: 300.7 kJ/mol
Entropy at 298.15 K (vibrations below 60 cm^-1 counted as 60): 428.5 J/(mol K)
Rotational constants (GHz): 1.284, 0.766, 0.519